# Proton affinities, computed (isolated molecules, 298.15 K, machine-learned potential, ±2 kJ/mol)

## C1CC2CCOCC2N1

ion formed: atom, proton affinity (kJ/mol)
- C1CC2CCOCC2[NH2+]1: N, 966

## C1CC2CCSC2CS1

- C1CC2CC[SH+]C2CS1: S, 870
- C1CC2CC[SH+]CC2S1: S, 866

## C1CC2CCSC2N1

- C1CC2CCSC2[NH2+]1: N, 946

## C1CC2CCSC2S1

- C1CC2CC[SH+]C2S1: S, 857

## C1CC2CCSCC2N1

- C1CC2CCSCC2[NH2+]1: N, 970
- C1CC2CC[SH+]CC2N1: S, 859

## C1CC2CCSCC2O1

- C1CC2CC[SH+]CC2O1: S, 869
- C1CC2CCSCC2[OH+]1: O, 862

## C1CC2CNC2C1

- C1CC2C[NH2+]C2C1: N, 962

## C1CC2CNC2CCN1

- C1CC2C[NH2+]C2CCN1: N, 999
- C1CC2CNC2CC[NH2+]1: N, 975